# Proton affinities of CC(C=O)CCCl (calculated, isolated molecules, 298.15 K, ±0.4 kcal/mol)

ion formed: atom; proton affinity (kcal/mol)
CC(C=[OH+])CCCl: O; 194.8